**Calculated geometry and vibrations of Cc1cc(OCO)cc(OC(F)(F)F)c1C(=O)CF, C11H10F4O4 (isolated molecules, Å, at the energy minimum)**

29
Cc1cc(OCO)cc(OC(F)(F)F)c1C(=O)CF
C 1.668 -3.389 0.647
H 1.488 2.991 -1.635
F -2.560 -1.533 -0.787
H 3.019 2.289 -1.099
H -3.061 2.324 -0.408
O -2.023 0.127 0.605
H 2.469 -4.097 0.449
F -2.710 -1.866 1.326
C 2.002 2.528 -0.794
C 2.038 0.123 -0.141
O -0.572 3.555 0.028
C -0.665 0.054 0.308
C 1.300 1.280 -0.336
O 2.260 -2.125 0.438
H 1.863 -3.519 2.558
C -2.817 -0.940 0.370
C -0.093 1.242 -0.131
H -2.318 3.239 -1.745
F -4.065 -0.506 0.364
O 1.140 -3.538 1.927
C -0.922 2.458 -0.353
H 3.103 0.115 -0.323
H 0.843 -3.539 -0.047
C 0.066 -1.099 0.550
C -2.233 2.356 -1.115
F -2.286 1.233 -1.914
C 1.431 -1.055 0.287
H 2.035 3.267 0.003
H -0.401 -1.973 0.968

Harmonic vibrations (cm^-1): 28, 50, 58, 65, 73, 94, 108, 133, 153, 159, 173, 203, 224, 248, 275, 280, 337, 354, 360, 388, 436, 459, 510, 524, 552, 557, 587, 600, 626, 641, 657, 670, 691, 746, 768, 864, 880, 890, 970, 1008, 1015, 1051, 1060, 1065, 1082, 1094, 1103, 1120, 1189, 1214, 1251, 1260, 1273, 1293, 1299, 1303, 1324, 1355, 1390, 1404, 1423, 1452, 1468, 1485, 1491, 1498, 1527, 1536, 1625, 1667, 1745, 3055, 3071, 3074, 3128, 3132, 3137, 3140, 3200, 3255, 3839
Zero-point energy: 541 kJ/mol
Entropy at 298.15 K (vibrations below 60 cm^-1 counted as 60): 576.3 J/(mol K)
Rotational constants (GHz): 0.435, 0.344, 0.212